# Conformers (computed, gas phase, atoms numbered as in the SMILES, hydrogens last, machine-learned potential, ±0.4 kJ/mol)

## Cc1ccc(N(C(N)=O)C(=O)O)cc1

| conformer | shape | relative energy (kJ/mol) |
| --- | --- | --- |
| 1 | C4-C5-N6-C7 86°; C5-N6-C7-N8 0°; N6-C7-N8-H20 4°; C5-N6-C10-O11 -1°; N6-C10-O12-H22 0°; hydrogen bond O12-H···O9 1.61 Å | 0.00 |
| 2 | C4-C5-N6-C7 89°; C5-N6-C7-N8 179°; N6-C7-N8-H20 178°; C5-N6-C10-O11 180°; N6-C10-O12-H22 180°; hydrogen bond N8-H···O11 1.87 Å | 9.95 |
| 3 | C4-C5-N6-C7 -91°; C5-N6-C7-N8 179°; N6-C7-N8-H20 178°; C5-N6-C10-O11 180°; N6-C10-O12-H22 180°; hydrogen bond N8-H···O11 1.87 Å | 9.96 |
| 4 | C4-C5-N6-C7 -87°; C5-N6-C7-N8 180°; N6-C7-N8-H20 1°; C5-N6-C10-O11 180°; N6-C10-O12-H22 0°; hydrogen bond N8-H···O11 1.86 Å | 17.15 |

## CCC[C@@H](CN)C(=O)O

| conformer | shape | relative energy (kJ/mol) |
| --- | --- | --- |
| 1 | C1-C2-C3-C4 179°; C2-C3-C4-C5 74°; C3-C4-C5-N6 -168°; C4-C5-N6-H20 -168°; C3-C4-C7-O8 15°; hydrogen bond O9-H···N6 1.78 Å | 0.00 |
| 2 | C1-C2-C3-C4 59°; C2-C3-C4-C5 56°; C3-C4-C5-N6 58°; C4-C5-N6-H20 166°; C3-C4-C7-O8 91°; hydrogen bond O9-H···N6 1.80 Å | 1.13 |
| 3 | C1-C2-C3-C4 -60°; C2-C3-C4-C5 178°; C3-C4-C5-N6 178°; C4-C5-N6-H20 164°; C3-C4-C7-O8 -87° | 2.67 |
| 4 | C1-C2-C3-C4 -178°; C2-C3-C4-C5 178°; C3-C4-C5-N6 177°; C4-C5-N6-H20 67°; C3-C4-C7-O8 113° | 4.72 |
| 5 | C1-C2-C3-C4 178°; C2-C3-C4-C5 164°; C3-C4-C5-N6 67°; C4-C5-N6-H20 172°; C3-C4-C7-O8 -6° | 4.75 |

## O=CC/C=C/S

| conformer | shape | relative energy (kJ/mol) |
| --- | --- | --- |
| 1 | O1-C2-C3-C4 116°; C2-C3-C4-C5 109°; C4-C5-S6-H12 3° | 0.00 |
| 2 | O1-C2-C3-C4 4°; C2-C3-C4-C5 127°; C4-C5-S6-H12 2° | 0.03 |
| 3 | O1-C2-C3-C4 117°; C2-C3-C4-C5 106°; C4-C5-S6-H12 -152° | 0.81 |
| 4 | O1-C2-C3-C4 -130°; C2-C3-C4-C5 113°; C4-C5-S6-H12 180° | 2.93 |
| 5 | O1-C2-C3-C4 -118°; C2-C3-C4-C5 27°; C4-C5-S6-H12 -1° | 4.08 |

12
O=CC/C=C/S conformer 1, 0.00 kJ/mol
O -1.937 -2.296 0.055
C -1.023 -1.649 -0.392
C -1.022 -0.144 -0.514
C 0.043 0.438 0.369
C 1.162 0.990 -0.104
S 2.487 1.664 0.820
H -0.093 -2.142 -0.729
H -0.813 0.110 -1.556
H -2.013 0.223 -0.248
H -0.115 0.364 1.439
H 1.327 1.073 -1.171
H 1.997 1.369 2.030

12
O=CC/C=C/S conformer 2, 0.03 kJ/mol
O -1.376 -0.100 2.052
C -1.206 -1.032 1.307
C -0.527 -0.941 -0.036
C 0.024 0.412 -0.344
C 1.290 0.604 -0.716
S 2.063 2.127 -1.103
H -1.570 -2.040 1.577
H -1.277 -1.248 -0.774
H 0.252 -1.707 -0.072
H -0.648 1.254 -0.236
H 1.971 -0.233 -0.810
H 1.005 2.904 -0.845

12
O=CC/C=C/S conformer 3, 0.81 kJ/mol
O 1.746 0.982 -2.394
C 0.975 0.282 -1.786
C 1.134 -0.099 -0.333
C -0.015 0.439 0.466
C -0.999 -0.329 0.939
S -2.424 0.343 1.714
H 0.066 -0.116 -2.273
H 1.143 -1.190 -0.271
H 2.088 0.290 0.020
H -0.051 1.512 0.620
H -0.980 -1.403 0.803
H -2.683 -0.710 2.495

12
O=CC/C=C/S conformer 4, 2.93 kJ/mol
O 2.401 1.570 -0.739
C 1.985 0.579 -0.193
C 0.862 -0.274 -0.731
C -0.174 -0.534 0.322
C -1.412 -0.042 0.252
S -2.623 -0.336 1.487
H 2.422 0.241 0.765
H 1.305 -1.220 -1.057
H 0.437 0.223 -1.600
H 0.117 -1.138 1.175
H -1.721 0.564 -0.589
H -3.598 0.366 0.907

## O=CC/C=C\S

| conformer | shape | relative energy (kJ/mol) |
| --- | --- | --- |
| 1 | O1-C2-C3-C4 -105°; C2-C3-C4-C5 77°; C4-C5-S6-H12 -17° | 0.00 |
| 2 | O1-C2-C3-C4 -2°; C2-C3-C4-C5 -160°; C4-C5-S6-H12 165° | 0.91 |
| 3 | O1-C2-C3-C4 121°; C2-C3-C4-C5 94°; C4-C5-S6-H12 163° | 1.80 |
| 4 | O1-C2-C3-C4 124°; C2-C3-C4-C5 89°; C4-C5-S6-H12 -6° | 5.92 |
| 5 | O1-C2-C3-C4 -130°; C2-C3-C4-C5 106°; C4-C5-S6-H12 166° | 5.97 |

12
O=CC/C=C\S conformer 1, 0.00 kJ/mol
O 0.696 1.918 0.993
C 0.217 1.592 -0.068
C -0.857 0.545 -0.209
C -0.245 -0.716 -0.758
C 0.483 -1.575 -0.033
S 0.916 -1.475 1.657
H 0.595 2.028 -1.008
H -1.300 0.370 0.772
H -1.626 0.910 -0.890
H -0.393 -0.945 -1.804
H 0.862 -2.475 -0.496
H 0.652 -0.176 1.845

12
O=CC/C=C\S conformer 2, 0.91 kJ/mol
O 2.537 -1.084 -0.215
C 1.813 -0.935 0.738
C 0.389 -0.456 0.666
C -0.072 -0.123 -0.715
C -1.119 0.660 -0.977
S -2.117 1.356 0.293
H 2.176 -1.162 1.756
H -0.229 -1.238 1.124
H 0.291 0.406 1.336
H 0.487 -0.546 -1.538
H -1.421 0.869 -1.992
H -2.735 2.253 -0.477

12
O=CC/C=C\S conformer 3, 1.80 kJ/mol
O -1.014 1.632 2.336
C -0.935 0.849 1.423
C -0.146 1.095 0.158
C 0.901 0.036 -0.007
C 0.748 -1.082 -0.722
S -0.735 -1.478 -1.579
H -1.437 -0.135 1.475
H -0.844 1.059 -0.684
H 0.292 2.089 0.213
H 1.833 0.171 0.526
H 1.538 -1.817 -0.776
H -0.200 -2.417 -2.363

12
O=CC/C=C\S conformer 4, 5.92 kJ/mol
O -2.613 0.922 0.668
C -1.485 0.828 0.256
C -0.417 -0.031 0.894
C 0.141 -0.992 -0.112
C 1.173 -0.770 -0.932
S 2.201 0.640 -1.072
H -1.167 1.369 -0.655
H 0.368 0.629 1.274
H -0.859 -0.553 1.740
H -0.368 -1.942 -0.210
H 1.475 -1.540 -1.630
H 1.552 1.441 -0.222

## CC(C)(C)c1ccc(/C=C/[C@@H]2CCCOC2)s1

| conformer | shape | relative energy (kJ/mol) |
| --- | --- | --- |
| 1 | C1-C2-C5-C6 -2°; C7-C8-C9-C10 -179°; C9-C10-C11-C12 -108°; C10 on C11 axial | 0.00 |
| 2 | C1-C2-C5-C6 4°; C7-C8-C9-C10 18°; C9-C10-C11-C12 -110°; C10 on C11 axial | 5.72 |
| 3 | C1-C2-C5-C6 -4°; C7-C8-C9-C10 -5°; C9-C10-C11-C12 114°; C10 on C11 axial | 6.56 |
| 4 | C1-C2-C5-C6 2°; C7-C8-C9-C10 5°; C9-C10-C11-C12 -13°; C10 on C11 axial | 10.06 |
| 5 | C1-C2-C5-C6 -6°; C7-C8-C9-C10 175°; C9-C10-C11-C12 -129° | 19.51 |

## CC(C)(C)c1ccc(/C=C\[C@@H]2CCCOC2)s1

| conformer | shape | relative energy (kJ/mol) |
| --- | --- | --- |
| 1 | C1-C2-C5-C6 122°; C7-C8-C9-C10 -174°; C9-C10-C11-C12 -88°; C10 on C11 axial | 0.00 |
| 2 | C1-C2-C5-C6 -122°; C7-C8-C9-C10 -28°; C9-C10-C11-C12 -141°; C10 on C11 equatorial | 0.45 |
| 3 | C1-C2-C5-C6 -114°; C7-C8-C9-C10 -19°; C9-C10-C11-C12 -147°; C10 on C11 equatorial | 0.69 |
| 4 | C1-C2-C5-C6 129°; C7-C8-C9-C10 21°; C9-C10-C11-C12 -92°; C10 on C11 axial | 4.15 |